A distorted molecule: calculated positions (Å) and forces (eV/Å, ±0.009); atoms in the order of the SMILES, hydrogens last

**CP(C)CSCc1ccc([N+](=O)[O-])cc1**

Energy above the relaxed shape: 1.726 eV

atom,x (Å),y (Å),z (Å),Fx (eV/Å),Fy (eV/Å),Fz (eV/Å)
C1,0.282,1.144,3.196,3.986,-1.122,1.745
P2,1.552,1.022,1.825,-2.343,0.250,-0.831
C3,3.023,0.697,2.708,2.179,-1.514,1.232
C4,1.080,-0.699,1.269,0.811,-0.150,-0.648
S5,2.091,-1.358,-0.138,-0.508,1.440,0.146
C6,1.575,-0.079,-1.447,1.729,-2.397,0.341
C7,0.153,-0.197,-1.651,-2.537,0.079,-1.719
C8,-0.757,0.839,-1.340,5.330,1.141,2.282
C9,-2.056,0.811,-1.511,-4.935,-3.763,-1.907
C10,-2.671,-0.382,-2.121,4.772,-0.988,0.196
N11,-4.073,-0.527,-2.396,-0.353,2.704,0.884
O12,-4.741,0.489,-1.976,0.470,-2.631,-1.143
O13,-4.476,-1.497,-3.019,-0.232,0.613,0.508
C14,-1.709,-1.489,-2.495,-5.301,2.417,-0.918
C15,-0.388,-1.310,-2.326,0.324,1.407,1.630
H16,0.417,0.256,3.870,-0.116,0.569,-0.528
H17,-0.680,1.142,2.888,-2.977,0.299,-1.211
H18,0.524,2.002,3.826,-0.230,0.140,-0.240
H19,3.797,0.396,1.976,-0.368,0.043,0.269
H20,3.447,1.554,3.217,-0.202,0.427,-0.023
H21,2.983,-0.114,3.485,-0.220,0.517,-0.690
H22,1.303,-1.422,2.049,-0.339,-0.063,0.282
H23,0.035,-0.743,0.948,0.098,0.034,0.326
H24,2.198,-0.487,-2.273,-0.627,0.617,0.181
H25,1.882,0.891,-1.170,0.454,0.956,0.386
H26,-0.283,1.679,-0.740,-0.779,-0.772,-0.971
H27,-2.741,1.510,-1.148,-0.613,1.323,0.362
H28,-2.206,-2.264,-3.120,0.849,0.226,0.868
H29,0.228,-2.095,-2.546,1.681,-1.803,-0.806